## Enthalpies of isomers of C15H15F3O4 (computed, gas phase, 298.15 K, from a machine-learned potential, ±1.3 kJ/mol)

isomer: ΔH relative to the lowest isomer listed (kJ/mol)
- Cc1ccc(/C=C\[C@@]2(OC(F)(F)F)CO[C@@H](C(=O)O)C2)cc1: 17.8
- Cc1ccc(/C=C\[C@@]2(OC(F)(F)F)CO[C@H](C(=O)O)C2)cc1: 16.7
- Cc1ccc(/C=C/[C@@]2(OC(F)(F)F)CO[C@@H](C(=O)O)C2)cc1: 2.7
- Cc1ccc(/C=C/[C@@]2(OC(F)(F)F)CO[C@H](C(=O)O)C2)cc1: 0.0